Bond dissociation enthalpy by substituent, computed (isolated molecules, 298.15 K, ±2 kJ/mol):

substituent	molecule	product	bond dissociation enthalpy (kJ/mol)
formyl	CSCOC(=O)c1cccc(C=O)c1	CSCOC(=O)c1[c]ccc(C=O)c1 + [H]	475.8
H	CSCOC(=O)c1ccccc1	CSCOC(=O)c1[c]cccc1 + [H]	475.9
tert-butyl	CSCOC(=O)c1cccc(C(C)(C)C)c1	CSCOC(=O)c1[c]ccc(C(C)(C)C)c1 + [H]	476.1
aminomethyl	CSCOC(=O)c1cccc(CN)c1	CSCOC(=O)c1[c]ccc(CN)c1 + [H]	477.0
hydroxymethyl	CSCOC(=O)c1cccc(CO)c1	CSCOC(=O)c1[c]ccc(CO)c1 + [H]	477.0
isopropyl	CSCOC(=O)c1cccc(C(C)C)c1	CSCOC(=O)c1[c]ccc(C(C)C)c1 + [H]	477.2
carbamoyl	CSCOC(=O)c1cccc(C(N)=O)c1	CSCOC(=O)c1[c]ccc(C(N)=O)c1 + [H]	477.4
methyl	CSCOC(=O)c1cccc(C)c1	CSCOC(=O)c1[c]ccc(C)c1 + [H]	477.5
phenyl	CSCOC(=O)c1cccc(-c2ccccc2)c1	CSCOC(=O)c1[c]ccc(-c2ccccc2)c1 + [H]	477.8
methoxycarbonyl	COC(=O)c1cccc(C(=O)OCSC)c1	COC(=O)c1cc[c]c(C(=O)OCSC)c1 + [H]	478.1
methylsulfonyl	CSCOC(=O)c1cccc(S(C)(=O)=O)c1	CSCOC(=O)c1[c]ccc(S(C)(=O)=O)c1 + [H]	478.1
amino	CSCOC(=O)c1cccc(N)c1	CSCOC(=O)c1[c]ccc(N)c1 + [H]	478.4
methylthio	CSCOC(=O)c1cccc(SC)c1	CSCOC(=O)c1[c]ccc(SC)c1 + [H]	478.9
mercapto	CSCOC(=O)c1cccc(S)c1	CSCOC(=O)c1[c]ccc(S)c1 + [H]	479.1
vinyl	C=Cc1cccc(C(=O)OCSC)c1	C=Cc1cc[c]c(C(=O)OCSC)c1 + [H]	479.4
trifluoromethyl	CSCOC(=O)c1cccc(C(F)(F)F)c1	CSCOC(=O)c1[c]ccc(C(F)(F)F)c1 + [H]	479.6
acetamido	CSCOC(=O)c1cccc(NC(C)=O)c1	CSCOC(=O)c1[c]ccc(NC(C)=O)c1 + [H]	479.8
acetoxy	CSCOC(=O)c1cccc(OC(C)=O)c1	CSCOC(=O)c1[c]ccc(OC(C)=O)c1 + [H]	479.8
fluoro	CSCOC(=O)c1cccc(F)c1	CSCOC(=O)c1[c]ccc(F)c1 + [H]	480.6
hydroxy	CSCOC(=O)c1cccc(O)c1	CSCOC(=O)c1[c]ccc(O)c1 + [H]	480.7

substituent	molecule	product	bond dissociation enthalpy (kJ/mol)
acetyl	CC(=O)c1ccc(CC(=O)O)cc1	CC(=O)c1c[c]c(CC(=O)O)cc1 + [H]	471.2
methyl	Cc1ccc(CC(=O)O)cc1	Cc1c[c]c(CC(=O)O)cc1 + [H]	471.5
isopropyl	CC(C)c1ccc(CC(=O)O)cc1	CC(C)c1c[c]c(CC(=O)O)cc1 + [H]	471.7
carboxymethyl	O=C(O)Cc1ccc(CC(=O)O)cc1	O=C(O)Cc1[c]cc(CC(=O)O)cc1 + [H]	472.3
chloro	O=C(O)Cc1ccc(Cl)cc1	O=C(O)Cc1[c]cc(Cl)cc1 + [H]	472.4
cyclopropyl	O=C(O)Cc1ccc(C2CC2)cc1	O=C(O)Cc1[c]cc(C2CC2)cc1 + [H]	472.6
acetoxy	CC(=O)Oc1ccc(CC(=O)O)cc1	CC(=O)Oc1c[c]c(CC(=O)O)cc1 + [H]	472.6
H	O=C(O)Cc1ccccc1	O=C(O)Cc1[c]cccc1 + [H]	472.8
mercapto	O=C(O)Cc1ccc(S)cc1	O=C(O)Cc1[c]cc(S)cc1 + [H]	472.9
methoxy	COc1ccc(CC(=O)O)cc1	COc1c[c]c(CC(=O)O)cc1 + [H]	472.9
hydroxy	O=C(O)Cc1ccc(O)cc1	O=C(O)Cc1[c]cc(O)cc1 + [H]	472.9
trifluoromethyl	O=C(O)Cc1ccc(C(F)(F)F)cc1	O=C(O)Cc1[c]cc(C(F)(F)F)cc1 + [H]	473.9

substituent	molecule	product	bond dissociation enthalpy (kJ/mol)
tert-butyl	CC(C)(C)c1cc(C#N)[nH]n1	CC(C)(C)c1[c]c(C#N)[nH]n1 + [H]	507.0
phenyl	N#Cc1cc(-c2ccccc2)n[nH]1	N#Cc1[c]c(-c2ccccc2)n[nH]1 + [H]	507.1
isopropyl	CC(C)c1cc(C#N)[nH]n1	CC(C)c1[c]c(C#N)[nH]n1 + [H]	507.3
cyclopropyl	N#Cc1cc(C2CC2)n[nH]1	N#Cc1[c]c(C2CC2)n[nH]1 + [H]	508.6
benzyl	N#Cc1cc(Cc2ccccc2)n[nH]1	N#Cc1[c]c(Cc2ccccc2)n[nH]1 + [H]	509.9
amino	N#Cc1cc(N)n[nH]1	N#Cc1[c]c(N)n[nH]1 + [H]	510.0
hydroxymethyl	N#Cc1cc(CO)n[nH]1	N#Cc1[c]c(CO)n[nH]1 + [H]	510.3
acetoxy	CC(=O)Oc1cc(C#N)[nH]n1	CC(=O)Oc1[c]c(C#N)[nH]n1 + [H]	510.9
aminomethyl	N#Cc1cc(CN)n[nH]1	N#Cc1[c]c(CN)n[nH]1 + [H]	511.1
mercapto	N#Cc1cc(S)n[nH]1	N#Cc1[c]c(S)n[nH]1 + [H]	512.2
ethynyl	C#Cc1cc(C#N)[nH]n1	C#Cc1[c]c(C#N)[nH]n1 + [H]	513.0
acetamido	CC(=O)Nc1cc(C#N)[nH]n1	CC(=O)Nc1[c]c(C#N)[nH]n1 + [H]	513.7
hydroxy	N#Cc1cc(O)n[nH]1	N#Cc1[c]c(O)n[nH]1 + [H]	515.1
chloro	N#Cc1cc(Cl)n[nH]1	N#Cc1[c]c(Cl)n[nH]1 + [H]	515.5
cyano	N#Cc1cc(C#N)[nH]n1	N#Cc1[c]c(C#N)[nH]n1 + [H]	516.1
formyl	N#Cc1cc(C=O)n[nH]1	N#Cc1[c]c(C=O)n[nH]1 + [H]	516.2
fluoro	N#Cc1cc(F)n[nH]1	N#Cc1[c]c(F)n[nH]1 + [H]	516.8
carbamoyl	N#Cc1cc(C(N)=O)n[nH]1	N#Cc1[c]c(C(N)=O)n[nH]1 + [H]	517.6
methylsulfonyl	CS(=O)(=O)c1cc(C#N)[nH]n1	CS(=O)(=O)c1[c]c(C#N)[nH]n1 + [H]	519.5
nitro	N#Cc1cc([N+](=O)[O-])n[nH]1	N#Cc1[c]c([N+](=O)[O-])n[nH]1 + [H]	520.3